Computed electron affinities of radicals (gas phase, 298.15 K, machine-learned potential, ±0.02 eV)

| radical | anion | electron affinity (eV) |
| --- | --- | --- |
| [NH]C#CC1CCCCC1 | [NH-]C#CC1CCCCC1 | 1.515 |
| C1NC2O[N]CC2CS1 | C1NC2O[N-]CC2CS1 | 0.704 |